# Electron affinities of radicals (calculated, isolated molecules, 298.15 K, ±1.9 kJ/mol)

radical: anion | electron affinity (kJ/mol)
N#Cc1cc([NH])no1: N#Cc1cc([NH-])no1 | 254.9